**Conformers of CC(=O)O[C@@](O)(C#N)CC1CCC1 (calculated, gas phase, atoms numbered as in the SMILES, hydrogens last, ±0.1 kcal/mol)**

conformer,shape,ΔE (kcal/mol)
1,C1-C2-O4-C5 -177°; C2-O4-C5-O6 -58°; O4-C5-O6-H17 64°; O4-C5-C9-C10 -60°; C5-C9-C10-C11 73°; hydrogen bond O6-H···O3 2.03 Å,0.00
2,C1-C2-O4-C5 -177°; C2-O4-C5-O6 -57°; O4-C5-O6-H17 64°; O4-C5-C9-C10 -179°; C5-C9-C10-C11 77°; hydrogen bond O6-H···O3 2.01 Å,0.02
3,C1-C2-O4-C5 -177°; C2-O4-C5-O6 -57°; O4-C5-O6-H17 64°; O4-C5-C9-C10 -58°; C5-C9-C10-C11 179°; hydrogen bond O6-H···O3 2.02 Å,0.19
4,C1-C2-O4-C5 -178°; C2-O4-C5-O6 -57°; O4-C5-O6-H17 64°; O4-C5-C9-C10 -177°; C5-C9-C10-C11 -83°; hydrogen bond O6-H···O3 2.01 Å,1.32
5,C1-C2-O4-C5 -177°; C2-O4-C5-O6 -57°; O4-C5-O6-H17 64°; O4-C5-C9-C10 -60°; C5-C9-C10-C11 -178°; hydrogen bond O6-H···O3 2.02 Å,1.48